Conformers (computed, isolated molecules, atoms numbered as in the SMILES, hydrogens last, ±0.1 kcal/mol)

CP(C)[C@@H]1CC[C@H](NC(=O)[C@@H]2CCC[C@@H](Br)CC2)C1:

conformer  shape                                                                     ΔE (kcal/mol)
1          C1-P2-C4-C5 -76°; C6-C7-N8-C9 79°; C7-N8-C9-O10 7°; N8-C9-C11-C12 -143°   0.00
2          C1-P2-C4-C5 -58°; C6-C7-N8-C9 76°; C7-N8-C9-O10 3°; N8-C9-C11-C12 -137°   1.18
3          C1-P2-C4-C5 -67°; C6-C7-N8-C9 77°; C7-N8-C9-O10 6°; N8-C9-C11-C12 -177°   1.23
4          C1-P2-C4-C5 -175°; C6-C7-N8-C9 83°; C7-N8-C9-O10 4°; N8-C9-C11-C12 99°    1.35
5          C1-P2-C4-C5 173°; C6-C7-N8-C9 -59°; C7-N8-C9-O10 2°; N8-C9-C11-C12 -143°  1.59

CO/C=C/CC(C)(C)C:

conformer  shape                                                 ΔE (kcal/mol)
1          C1-O2-C3-C4 0°; C3-C4-C5-C6 115°; C4-C5-C6-C7 -61°    0.00
2          C1-O2-C3-C4 167°; C3-C4-C5-C6 115°; C4-C5-C6-C7 -62°  2.24
3          C1-O2-C3-C4 0°; C3-C4-C5-C6 0°; C4-C5-C6-C7 -180°     4.63
4          C1-O2-C3-C4 163°; C3-C4-C5-C6 3°; C4-C5-C6-C7 -64°    6.53

O=C(O)N1CCC[C@@H]1OC(F)(F)F:

conformer  shape                                                                      ΔE (kcal/mol)
1          O1-C2-O3-H14 1°; O1-C2-N4-C5 0°; C7-C8-O9-C10 100°; C8-O9-C10-F11 63°      0.00
2          O1-C2-O3-H14 1°; O1-C2-N4-C5 5°; C7-C8-O9-C10 93°; C8-O9-C10-F11 -56°      1.87
3          O1-C2-O3-H14 0°; O1-C2-N4-C5 3°; C7-C8-O9-C10 -54°; C8-O9-C10-F11 -172°    2.76
4          O1-C2-O3-H14 -1°; O1-C2-N4-C5 -167°; C7-C8-O9-C10 -86°; C8-O9-C10-F11 46°  3.98
5          O1-C2-O3-H14 1°; O1-C2-N4-C5 10°; C7-C8-O9-C10 -47°; C8-O9-C10-F11 -37°    4.49

CCOCS[C@@H]1CCc2cnc(S[C@@H](OC(F)(F)F)P(C)C)nc21:

conformer  shape                                                                                          ΔE (kcal/mol)
1          C1-C2-O3-C4 -177°; C2-O3-C4-S5 77°; O3-C4-S5-C6 -124°; C4-S5-C6-C7 171°; N11-C12-S13-C14 4°    0.00
2          C1-C2-O3-C4 -67°; C2-O3-C4-S5 -68°; O3-C4-S5-C6 100°; C4-S5-C6-C7 173°; N11-C12-S13-C14 8°     0.52
3          C1-C2-O3-C4 180°; C2-O3-C4-S5 71°; O3-C4-S5-C6 72°; C4-S5-C6-C7 -78°; N11-C12-S13-C14 -171°    0.88
4          C1-C2-O3-C4 178°; C2-O3-C4-S5 68°; O3-C4-S5-C6 -98°; C4-S5-C6-C7 -119°; N11-C12-S13-C14 -170°  1.16
5          C1-C2-O3-C4 178°; C2-O3-C4-S5 177°; O3-C4-S5-C6 69°; C4-S5-C6-C7 -83°; N11-C12-S13-C14 -172°   2.78